Calculated vibrations of N/C=C/[C@@H](C=O)c1ccc([N+](=O)[O-])cc1, C10H10N2O3 (isolated molecules, harmonic)

Frequencies (harmonic, cm-1): 29, 40, 60, 64, 89, 117, 156, 198, 225, 261, 311, 316, 368, 385, 417, 419, 485, 524, 556, 602, 615, 640, 704, 739, 773, 818, 831, 846, 869, 876, 930, 966, 981, 993, 1025, 1036, 1063, 1120, 1134, 1146, 1191, 1202, 1221, 1276, 1304, 1334, 1343, 1353, 1386, 1387, 1414, 1450, 1536, 1583, 1650, 1655, 1657, 1726, 1781, 2929, 3032, 3152, 3168, 3183, 3207, 3235, 3235, 3572, 3681
Zero-point energy: 5.181 eV
Entropy at 298.15 K (vibrations below 60 cm^-1 counted as 60): 501.7 J/(mol K)
Rotational constants (GHz): 1.178, 0.276, 0.254